Geometry (calculated, isolated molecules, Å, at the energy minimum):

20
C4H9O6P
P 0.636 -1.994 -0.277
C -0.134 1.393 -0.662
H -0.622 2.066 -1.371
H -0.057 -0.196 -2.123
O 0.624 -2.061 1.293
O 1.757 -3.041 -0.622
H 2.506 -3.010 -0.022
H -1.842 0.036 -0.292
C 0.620 0.349 -1.466
O 0.739 2.185 0.107
H 1.139 1.599 0.759
O -0.731 0.313 1.492
C -1.200 0.756 0.202
H 1.403 0.832 -2.044
H 0.077 -1.351 1.667
O 1.275 -0.569 -0.577
H -1.252 2.355 1.702
H -2.656 1.160 1.799
C -1.671 1.399 1.424
O -0.609 -2.223 -0.991
SMILES: O=P(O)(O)OC[C@H](O)[C@@H]1CO1

19
C3H6F3O6P
O -0.432 1.677 0.224
F 0.229 -3.359 0.962
O -0.887 -1.865 -0.260
O 1.187 1.500 -1.714
O 1.099 -0.694 0.072
H -2.039 0.445 0.149
P 0.924 2.167 -0.439
H 1.225 -0.408 -0.846
H -1.013 0.399 -1.305
C -0.957 -2.973 0.501
F -1.467 -3.943 -0.232
O 0.794 3.728 -0.477
F -1.746 -2.791 1.567
H -0.356 -0.793 1.430
C -1.017 0.455 -0.217
C -0.258 -0.733 0.348
H 0.564 4.045 -1.354
O 2.008 2.037 0.685
H 2.142 1.107 0.906
SMILES: O=P(O)(O)OC[C@H](O)OC(F)(F)F